## Tautomeric equilibria, computed (isolated molecules, 298.15 K, ±0.02 eV)

tautomer A                   tautomer B                   ΔH (A to B) (eV)  ΔG (A to B) (eV)
CS(=O)(=O)CC#CC=[N+]([O-])O  CS(=O)(=O)CC#CC[N+](=O)[O-]  -0.307            -0.316